Enthalpies of isomers, calculated (isolated molecules, 298.15 K):

**C16H17N (±3 kJ/mol)**

isomer	enthalpy above the lowest of these (kJ/mol)
NCC/C=C/c1cccc(-c2ccccc2)c1	19.9
C=C(C)[C@H](c1ccccc1)c1ccc(N)cc1	11.5
c1ccc([C@H](c2ccncc2)C2CCC2)cc1	66.6
c1ccc([C@H]2CCN(c3ccccc3)C2)cc1	0.0
C=CC[C@H](c1ccccc1)c1ccc(N)cc1	26.8

**C6H16N2O2Si (±0.9 kJ/mol)**

isomer	enthalpy above the lowest of these (kJ/mol)
C[Si](C)(C)[C@H]1CO[C@@H](NO)N1	1.7
C[Si](C)(C)[C@H]1CO[C@H](NO)N1	0.0